A molecule relaxed and distorted: calculated positions (Å); atoms in the order of the SMILES, hydrogens last

C#CCC[C@@H](Cl)[S@@](C)=O

9.834 eV higher:
18
positions
C 0.680 -3.457 0.914
C 1.078 -2.212 0.576
C 1.574 -1.305 -0.243
C 0.498 -0.176 -0.293
C -0.217 0.403 0.818
Cl 0.813 1.350 1.485
S -1.668 1.343 0.659
C -1.342 2.436 -0.808
O -2.586 0.301 -0.197
H 0.341 -4.134 1.599
H 2.351 -0.922 0.200
H 2.019 -1.363 -0.958
H 0.782 0.695 -1.017
H -0.304 -0.689 -1.143
H -0.499 -0.566 1.507
H -1.008 2.015 -1.550
H -0.459 3.021 -0.090
H -1.985 3.012 -0.801

Relaxed:
18
positions
C 0.656 -3.319 1.042
C 1.088 -2.361 0.455
C 1.568 -1.171 -0.246
C 0.445 -0.167 -0.525
C -0.211 0.326 0.743
Cl 0.849 1.393 1.695
S -1.808 1.185 0.473
C -1.233 2.478 -0.632
O -2.608 0.252 -0.354
H 0.287 -4.174 1.552
H 2.349 -0.694 0.349
H 2.023 -1.467 -1.191
H 0.857 0.676 -1.080
H -0.335 -0.635 -1.128
H -0.483 -0.510 1.387
H -0.911 2.026 -1.566
H -0.437 3.048 -0.159
H -2.095 3.116 -0.811